**Computed acidities (isolated molecules, 298.15 K, machine-learned potential, ±2 kJ/mol)**

CP(C)c1c[nH]c(=O)nc1N:

ion formed                 atom  deprotonation enthalpy (kJ/mol)
CP(C)c1c[n-]c(=O)nc1N      N     1425.1
CP(C)c1c[nH]c(=O)nc1[NH-]  N     1430.1

NCNNc1cnno1:

ion formed       atom  deprotonation enthalpy (kJ/mol)
NCN[N-]c1cnno1   N     1431.3
NC[N-]Nc1cnno1   N     1515.3
[NH-]CNNc1cnno1  N     1537.6

NC(=O)CC(=O)C(O)c1ccncc1:

ion formed                    atom  deprotonation enthalpy (kJ/mol)
NC(=O)[CH-]C(=O)C(O)c1ccncc1  C     1364.3
NC(=O)CC(=O)[C-](O)c1ccncc1   C     1380.7
NC(=O)CC(=O)C([O-])c1ccncc1   O     1403.6
[NH-]C(=O)CC(=O)C(O)c1ccncc1  N     1407.8

N#CCC=CC=CN:

ion formed       atom  deprotonation enthalpy (kJ/mol)
N#C[CH-]C=CC=CN  C     1471.8
N#CCC=CC=C[NH-]  N     1473.7

OCCCCCF:

ion formed  atom  deprotonation enthalpy (kJ/mol)
[O-]CCCCCF  O     1552.3